Computed enthalpies of isomers (gas phase, 298.15 K)

**C12H20F3N3O3 (±0.3 kcal/mol)**

isomer	enthalpy above the lowest of these (kcal/mol)
C[C@@H]1[C@@H](N)C[C@H]2[C@]1(/C=N/O)CN[C@@]2(CCO)OC(F)(F)F	0.0
C[C@@H]1[C@@H](N)C[C@H]2[C@@]1(/C=N\O)CN[C@]2(CCO)OC(F)(F)F	17.9
C[C@@H]1[C@H](N)C[C@@H]2[C@@]1(/C=N/O)CN[C@]2(CCO)OC(F)(F)F	2.0
C[C@@H]1[C@@H](N)C[C@@H]2[C@]1(/C=N\O)CN[C@]2(CCO)OC(F)(F)F	17.9

**C6H7ClO (±0.18 kcal/mol)**

isomer	enthalpy above the lowest of these (kcal/mol)
C=C(C=O)/C=C/CCl	0.0
C=C(C=O)/C=C\CCl	1.6

**C3H7O5P (±0.19 kcal/mol)**

isomer	enthalpy above the lowest of these (kcal/mol)
O=P(O)(O)O/C=C/CO	2.9
O=P(O)(O)O/C=C\CO	0.0

**C12H10FNO3 (±0.7 kcal/mol)**

isomer	enthalpy above the lowest of these (kcal/mol)
O=C(O)[C@@H](Nc1ccco1)c1ccc(F)cc1	1.1
O=C1NC(=O)[C@@H](c2ccc(F)cc2)[C@@H]1[C@@H]1CO1	0.0
C=C/C=C(/C(=O)CF)c1ccc([N+](=O)[O-])cc1	83.5

**C7H9BrO3 (±0.2 kcal/mol)**

isomer	enthalpy above the lowest of these (kcal/mol)
CC(=O)C[C@@H](O)/C=C\C(=O)Br	1.5
CC(=O)C[C@@H](O)/C=C/C(=O)Br	0.0

**C4H9NOS (±0.17 kcal/mol)**

isomer	enthalpy above the lowest of these (kcal/mol)
C[S@@](=O)[C@H]1C[C@H]1N	0.7
C[S@@](=O)[C@@H]1C[C@H]1N	0.0
C[S@@](=O)[C@@H]1C[C@@H]1N	1.6
C[S@@](=O)[C@H]1C[C@@H]1N	0.4